**Isomers, computed (gas phase, 298.15 K)**

C4H4ClF3O3 (±0.5 kcal/mol)

isomer,ΔH relative to the lowest isomer listed (kcal/mol)
O=C(O)[C@H](CCl)OC(F)(F)F,4.8
O=C(COC(F)(F)F)OCCl,15.7
O=C(O)[C@H](Cl)COC(F)(F)F,4.1
O=C(O)C[C@H](Cl)OC(F)(F)F,0.0
O=C(CCl)[C@H](O)OC(F)(F)F,18.6

C13H19N (±0.2 kcal/mol)

isomer,ΔH relative to the lowest isomer listed (kcal/mol)
Cc1ccc([C@H]2CC[C@H]2N(C)C)cc1,2.9
Cc1ccc([C@H]2CC[C@@H]2N(C)C)cc1,0.0

C4H5FN2O3 (±0.2 kcal/mol)

isomer,ΔH relative to the lowest isomer listed (kcal/mol)
O=C(C[N+](=O)[O-])/N=C/CF,0.0
O=C(C[N+](=O)[O-])/N=C\CF,0.4

C8H12O2 (±0.2 kcal/mol)

isomer,ΔH relative to the lowest isomer listed (kcal/mol)
CC(=O)C/C=C/CC(C)=O,0.4
CC(=O)C/C=C\CC(C)=O,0.0

C14H17NO5 (±0.3 kcal/mol)

isomer,ΔH relative to the lowest isomer listed (kcal/mol)
COC(=O)OCc1cccc(C(=O)O[C@H]2CC[C@@H]2N)c1,0.0
COC(=O)OCc1cccc(C(=O)O[C@H]2CC[C@H]2N)c1,1.2

C5H3ClN4O (±0.5 kcal/mol)

isomer,ΔH relative to the lowest isomer listed (kcal/mol)
Oc1nc2nn[nH]c2cc1Cl,13.0
N#Cc1n[nH]c(C(N)=O)c1Cl,0.0

C11H18 (±0.2 kcal/mol)

isomer,ΔH relative to the lowest isomer listed (kcal/mol)
C=C[C@H]1C[C@H]2C[C@]21C(C)(C)C,0.0
C=C[C@H]1C[C@@H]2C[C@@]21C(C)(C)C,1.8

C6H8O4S (±0.2 kcal/mol)

isomer,ΔH relative to the lowest isomer listed (kcal/mol)
CC(=O)OCOC(=O)/C=C\S,0.0
CC(=O)OCOC(=O)/C=C/S,1.5